Conformers, calculated (gas phase, atoms numbered as in the SMILES, hydrogens last, ±0.4 kJ/mol)

**CO/N=C\C1CCCCCC1**

conformer: shape | ΔE (kJ/mol)
1: C1-O2-N3-C4 179°; N3-C4-C5-C6 80° | 0.0
2: C1-O2-N3-C4 -179°; N3-C4-C5-C6 -114° | 2.0
3: C1-O2-N3-C4 180°; N3-C4-C5-C6 56° | 6.4
4: C1-O2-N3-C4 -180°; N3-C4-C5-C6 -70° | 7.7
5: C1-O2-N3-C4 178°; N3-C4-C5-C6 -57° | 8.2

**C#CC[C@H]1C[C@H]1c1cccs1**

1: C2-C3-C4-C5 84°; C5-C6-C7-C8 -26° | 0.0
2: C2-C3-C4-C5 -161°; C5-C6-C7-C8 140° | 0.5
3: C2-C3-C4-C5 -161°; C5-C6-C7-C8 -27° | 0.7